Calculated forces (±0.009 eV/Å), one bond to hydrogen stretched or pressed. Atoms in the order of the SMILES, hydrogens last

molecule             bond    relaxed length (Å)  length (Å)  force on H, away from its neighbour (eV/Å)  energy above the relaxed shape (eV)
O=C(CCl)C[C@@H](O)S  C3–H10  1.090               0.958       6.387                                       0.366
COc1ccc(CC(C)=O)s1   C5–H16  1.081               1.297       -4.200                                      0.554